## Geometry (calculated, isolated molecules, Å, at the energy minimum)

48
C14H24BrN6OPS
H 3.0152 -1.5888 0.2254
H -1.3614 1.6465 -2.2608
C 1.6973 -2.7443 -1.0149
Br 3.3915 0.0339 -2.0718
H 0.0173 -1.6286 0.9722
C -2.6207 1.0467 0.3162
C -0.0031 -1.0625 -2.4143
H -1.5201 1.3092 -3.9893
H -3.5710 3.4914 1.1550
N -2.0884 1.9444 1.2359
C 1.9846 -1.5398 -0.1265
H -0.1064 0.3205 -0.9208
H -0.0263 3.2823 3.3356
C 1.0910 -1.4948 1.0775
H -3.6452 -0.5990 -1.2071
H 1.7915 -3.6670 -0.4441
P -1.8271 -0.7392 -2.7628
C -0.8074 2.9901 2.6566
N -1.8948 3.8136 2.4207
H -0.2938 0.9510 1.8883
C 0.7116 -1.1813 -3.7688
N 0.5800 -0.0225 -1.5851
C 1.7132 0.5389 4.5496
C -2.6365 3.1575 1.5739
H 2.1844 0.7329 5.5128
N 0.7081 0.0989 -4.4649
H 1.9199 0.6082 -0.1901
H 2.1501 -1.5793 4.5770
H 0.5481 -1.1574 5.2066
S 0.0008 -2.7466 -1.6525
H 0.8452 1.1893 4.4531
N 1.6227 -1.2477 2.2104
H 2.4113 -2.7792 -1.8367
O 0.6556 -1.2065 3.2141
H 1.7140 -1.5878 -3.6058
C -2.5802 -0.8241 -1.0608
C 1.8107 -0.2184 -0.8864
N -1.9636 0.0407 -0.0765
H -2.9695 1.3550 -2.9629
H -2.4946 -1.8549 -0.7211
C -1.9145 1.0766 -3.0053
H 0.1560 -1.9065 -4.3621
C -0.9017 1.8359 1.9388
H -3.6287 1.3019 -0.0147
H 1.1243 -0.0111 -5.3800
C 1.2972 -0.9114 4.4566
H 2.4263 0.7787 3.7631
H 1.2869 0.7544 -3.9536
SMILES: CCO/N=C/[C@H]1CS[C@@](CN)([P@](C)C/N=C/n2ccnc2)N[C@@H]1Br

48
C14H24BrN6OPS
C -1.0675 -0.5038 -2.1441
N -1.8706 -1.6299 -2.6201
H 1.6800 0.6588 -0.8850
H -0.6274 0.7343 2.1586
N -0.5474 4.2577 -4.0441
C -1.3564 -3.1600 0.7875
H -1.4691 0.4598 -2.4815
N -0.1781 -2.1603 2.6582
H 0.3264 -1.1215 0.8404
H -0.8588 3.0733 -2.3072
C 1.7046 3.7980 -1.2749
H 2.2899 4.6339 -0.9074
C 1.0083 -1.3854 4.4572
C -0.2271 3.7095 -2.9029
H 0.5403 5.6185 -5.2985
H -1.8213 -3.3440 2.9577
H 2.1053 -3.1864 4.8710
H 0.8286 -1.1426 5.5025
H -0.5359 -3.0058 -1.1773
H 1.0530 0.6280 1.5617
C 1.4925 4.9878 -3.4256
H 0.3243 2.2032 1.8806
C -2.6591 -2.4926 0.3129
H 1.1140 -0.4569 3.8944
H -0.0607 -0.6105 -2.5494
P -0.5479 1.3395 -0.1794
H 2.4585 5.4494 -3.3322
N 1.7402 2.7058 -0.6380
H 3.1138 -1.7513 4.6405
C 0.1239 1.1966 1.5186
N 1.0167 4.1055 -2.4706
C 2.2217 -2.2715 4.2926
C -0.2414 -2.7432 -0.1667
C -1.1291 -2.8978 2.2448
S -2.5711 -0.6802 0.2199
H -3.4660 -2.6960 1.0175
C 1.0548 1.5224 -1.1122
H 0.8469 1.5444 -2.1853
O -0.1931 -2.0408 4.0444
Br 1.3753 -3.7974 0.1668
H 2.3596 -2.5360 3.2457
H -2.8475 -1.4307 -2.4392
C 0.5292 5.0515 -4.3851
H -1.5039 -4.2380 0.6734
H -1.7727 -1.7056 -3.6242
C -0.9287 -0.4476 -0.6138
H -2.9303 -2.8996 -0.6580
N 0.1031 -1.3424 -0.1244
SMILES: CCO/N=C/[C@H]1CS[C@@](CN)([P@@](C)C/N=C\n2ccnc2)N[C@H]1Br

15
C7H6O2
H 0.2151 -0.7876 1.6058
C 1.8634 -0.7506 -1.1529
C 3.8087 -0.7866 -2.8491
C -0.1592 -0.6903 0.5870
H -0.8211 -1.5396 0.4201
C -0.9450 0.6092 0.4471
C 2.8980 -0.7711 -2.0537
H -3.5056 1.7712 1.9314
H 4.6091 -0.8015 -3.5459
C -2.0953 0.6653 1.4115
H -0.3075 1.4754 0.6248
C 0.9526 -0.7399 -0.3554
H -1.3386 0.7218 -0.5631
O -2.7890 1.8135 1.2859
O -2.3857 -0.1891 2.2066
SMILES: C#CC#CCCC(=O)O

29
C15H12N2
H 1.9438 -3.8033 3.1429
H 1.4215 0.7150 1.4079
H -3.2278 1.6513 -1.7311
C 2.2793 -0.5955 2.8614
C 1.4969 -0.3076 1.7506
H 0.4963 -3.4781 1.1767
C 1.0027 -2.6295 1.6142
N 2.4486 -1.8233 3.3587
H -2.2804 -0.4248 -3.1708
C 0.8336 -1.3455 1.0950
C -0.1196 3.0997 -1.1329
N 0.4793 3.4896 1.3890
H 0.3685 -3.0003 -1.0119
C -0.1619 -2.0615 -1.0888
C -2.1723 1.6811 -1.4873
C -1.6462 -0.6097 -2.3143
C -0.6823 0.1218 -0.2352
C 0.2155 3.3402 0.2730
C -1.4861 0.3835 -1.3450
C -0.9779 -1.8201 -2.1879
H 2.7982 0.2028 3.3757
H 0.2205 3.9584 -1.7113
H -0.6114 0.8622 0.5503
C -0.0123 -1.0953 -0.0920
H 0.4490 2.2294 -1.4603
H -2.2024 3.7695 -1.4496
C 1.8090 -2.8121 2.7293
C -1.5946 2.8797 -1.3553
H -1.0874 -2.5776 -2.9510
SMILES: N#CC/C=C\c1cccc(-c2ccncc2)c1

16
C4H6BNO4
H -0.5843 1.0829 0.5189
H 1.1446 -1.4245 0.6421
H 0.2452 -1.0534 -1.6081
B 0.8046 -0.1278 2.5281
H -1.5077 1.4749 -1.8363
O -1.7983 0.9291 -4.1545
O 1.5489 -0.8362 3.4271
O 0.1598 0.9876 2.9614
O -0.5520 -0.8261 -3.8597
C -0.0812 0.1896 0.1661
N -1.1109 0.1864 -3.4631
C -0.9717 0.5706 -2.0708
H 0.3144 1.1533 3.8934
C 0.6544 -0.5349 1.0292
H 1.9757 -1.6074 3.0554
C -0.2416 -0.1641 -1.2291
SMILES: O=[N+]([O-])/C=C/C=C/B(O)O

16
C4H6BNO4
B -2.1008 0.8688 -0.3273
O -3.3045 1.1723 -0.8973
H 0.0629 0.4027 1.3057
C -0.9956 0.1106 -1.1331
H -3.3904 0.8782 -1.8035
C 0.2221 -0.3104 -0.7280
O 2.9103 -1.3574 -0.7403
O -1.9127 1.2554 0.9656
C 1.8911 -0.4922 1.1569
H -2.6883 1.7040 1.3105
H 0.8685 -0.8253 -1.4210
C 0.7233 -0.1113 0.6209
O 3.8434 -1.6394 1.1976
H -1.2314 -0.1213 -2.1686
N 2.9497 -1.2134 0.4749
H 2.1525 -0.3214 2.1870
SMILES: O=[N+]([O-])/C=C\C=C/B(O)O